Calculated bonds broken and formed (gas phase, 298.15 K, bond dissociation enthalpies in kJ/mol, from a machine-learned potential, ±2 kJ/mol):

C=CCNC(=O)C(N)C#N + hydrogen, [H][H] → propene, C=CC + N#CC(N)C(N)=O: ΔH -58.8 kJ/mol
  broken: C-N in C=CCNC(=O)C(N)C#N 350.9, H-H in hydrogen, [H][H] 435.4
  formed: C-H in propene, C=CC 365.6, N-H in N#CC(N)C(N)=O 479.5

CC(=O)Oc1ncc(Cl)cn1 + methane, C → chloromethane, CCl + CC(=O)Oc1ncccn1: ΔH 11.2 kJ/mol
  broken: Cl-C in CC(=O)Oc1ncc(Cl)cn1 406.5, C-H in methane, C 438.0
  formed: Cl-C in chloromethane, CCl 349.7, C-H in CC(=O)Oc1ncccn1 483.6